Computed conformers (isolated molecules, atoms numbered as in the SMILES, hydrogens last, ±0.1 kcal/mol)

N#Cc1cccc(/C=C\CC(N)=O)c1

conformer	shape	relative energy (kcal/mol)
1	C6-C7-C8-C9 40°; C8-C9-C10-C11 -104°; C9-C10-C11-N12 -91°; C10-C11-N12-H22 178°	0.00
2	C6-C7-C8-C9 -138°; C8-C9-C10-C11 -104°; C9-C10-C11-N12 -120°; C10-C11-N12-H22 -175°	0.44
3	C6-C7-C8-C9 38°; C8-C9-C10-C11 -102°; C9-C10-C11-N12 16°; C10-C11-N12-H22 -9°	0.45
4	C6-C7-C8-C9 -136°; C8-C9-C10-C11 -112°; C9-C10-C11-N12 129°; C10-C11-N12-H22 9°	0.68

N#Cc1cccc(/C=C/CCN)c1

conformer	shape	relative energy (kcal/mol)
1	C6-C7-C8-C9 175°; C8-C9-C10-C11 -111°; C9-C10-C11-N12 65°; C10-C11-N12-H23 180°	0.00
2	C6-C7-C8-C9 -13°; C8-C9-C10-C11 111°; C9-C10-C11-N12 -66°; C10-C11-N12-H23 62°	0.10
3	C6-C7-C8-C9 -18°; C8-C9-C10-C11 111°; C9-C10-C11-N12 -65°; C10-C11-N12-H23 63°	0.11
4	C6-C7-C8-C9 -168°; C8-C9-C10-C11 -111°; C9-C10-C11-N12 65°; C10-C11-N12-H23 -56°	0.33
5	C6-C7-C8-C9 12°; C8-C9-C10-C11 -112°; C9-C10-C11-N12 64°; C10-C11-N12-H23 -55°	0.34